**Electron affinities of radicals, calculated (gas phase, 298.15 K, ±0.5 kcal/mol)**

{"radical": "C#CC(C)O[O]", "anion": "C#CC(C)O[O-]", "electron_affinity_kcal_per_mol": 34.7}
{"radical": "C[Si](C)(C)C[CH]C=O", "anion": "C[Si](C)(C)C[CH-]C=O", "electron_affinity_kcal_per_mol": 39.3}
{"radical": "CN([CH]C#N)C=O", "anion": "CN(C=O)[CH-]C#N", "electron_affinity_kcal_per_mol": 41.5}
{"radical": "Cc1sccc1C=N[O]", "anion": "Cc1sccc1C=N[O-]", "electron_affinity_kcal_per_mol": 42.5}
{"radical": "CCCC([O])CN(C)C", "anion": "CCCC([O-])CN(C)C", "electron_affinity_kcal_per_mol": 45.8}
{"radical": "[CH2]C(=O)ON=CCCl", "anion": "[CH2-]C(=O)ON=CCCl", "electron_affinity_kcal_per_mol": 49.7}
{"radical": "[C]#CC(C)OO", "anion": "[C-]#CC(C)OO", "electron_affinity_kcal_per_mol": 81.3}